Acidities of O=C(O)c1ccc2sc([N+](=O)[O-])nc2c1, computed (isolated molecules, 298.15 K, machine-learned potential, ±3 kJ/mol)

ion formed	atom	deprotonation enthalpy (kJ/mol)
O=C([O-])c1ccc2sc([N+](=O)[O-])nc2c1	O	1378